Spring of single atoms of B, B24, calculated:

Start (Å):
B 1.81 1.17 0.34
B 0.59 2.16 0.57
B -0.68 2.11 0.94
B -1.87 1.16 1.16
B -2.13 -0.21 1.36
B -1.54 -1.47 1.80
B -0.43 -2.16 2.01
B 0.95 -1.98 2.38
B 1.95 -0.82 2.66
B 2.24 0.45 2.87
B 1.43 1.50 3.21
B 0.22 2.20 3.50
B -1.13 1.76 3.79
B -2.08 0.89 4.09
B -2.09 -0.47 4.35
B -1.38 -1.71 4.76
B -0.08 -2.13 5.04
B 1.37 -1.81 5.17
B 2.06 -0.63 5.65
B 2.03 0.83 5.85
B 1.24 1.86 6.03
B -0.12 2.16 6.39
B -1.43 1.74 6.74
B -2.21 0.47 7.19

Relaxed: B24
Energy released: 3262 kJ/mol, ±2%

Star of single atoms of K, K20:

Start (Å):
K -1.02 7.81 -0.05
K -1.96 4.85 0.21
K -2.77 1.95 0.08
K -3.87 -1.05 -0.11
K -4.87 -3.95 0.02
K -5.78 -7.04 -0.03
K -2.90 -6.16 -0.03
K -0.29 -4.47 -0.02
K 2.14 -2.45 0.03
K 4.69 -0.68 -0.04
K 7.32 1.14 -0.05
K 9.78 3.01 0.05
K 4.69 3.37 0.07
K 1.55 3.30 0.01
K -4.68 3.30 0.02
K -7.86 3.27 -0.00
K -7.26 1.24 -0.11
K 2.83 -6.18 0.02
K 5.35 -8.01 -0.07
K 4.84 -4.00 0.00

Relaxed: K20
Energy released: 414 kcal/mol, ±2%

Relaxed positions (Å):
K (3.98, 2.37, 2.25); K (-0.03, 3.44, 0.79); K (0.93, -0.31, 3.94); K (-4.56, 3.18, -0.17); K (-5.43, -0.78, -2.38); K (-4.49, -4.34, 0.59); K (-1.54, -3.32, -2.84); K (-2.29, -0.53, 0.71); K (1.71, -1.19, -5.15); K (1.78, -0.66, -0.68); K (5.66, -1.65, -3.08); K (7.23, 1.18, -0.29); K (3.44, 2.66, -2.60); K (-1.39, 1.55, -3.25); K (-3.02, 2.12, 4.16); K (-6.54, -0.45, 2.16); K (-3.07, -2.54, 4.62); K (0.15, -4.27, 1.64); K (2.66, -4.82, -2.10); K (4.76, -2.40, 1.67)

Heated to 2200 K, 1.5 ps at each temperature: K11, K7 and K2

Wheel of single atoms of C and O, C13O14:

Start (Å):
O (3.91, 0.03, 0.06); C (3.36, 1.22, -0.02); O (2.98, 2.30, 0.02); C (1.89, 3.21, 0.14); O (0.61, 3.66, -0.06); C (-0.73, 3.61, 0.05); O (-1.82, 3.34, 0.04); C (-2.77, 2.38, -0.05); O (-3.37, 1.33, 0.04); C (-3.71, -0.03, 0.01); O (-3.55, -1.39, -0.03); C (-2.91, -2.40, -0.06); O (-1.82, -3.35, 0.13); C (-0.61, -3.74, -0.01); O (0.63, -3.62, 0.02); C (1.84, -3.37, 0.04); O (2.85, -2.38, 0.01); C (3.47, -1.30, -0.04); O (-2.59, 0.09, 0.02); C (-1.28, 0.10, 0.02); O (-0.10, 0.09, 0.11); C (1.33, 0.00, 0.06); O (2.68, 0.08, 0.02); C (-0.08, -2.53, -0.01); O (0.04, -1.23, -0.00); C (0.07, 1.28, 0.00); O (0.07, 2.57, -0.03)

Relaxed: C3O2, 3 CO2 (carbon dioxide), C2O and 5 CO (carbon monoxide)
Energy released: 116.0 eV, ±2%